**Conformers, calculated (isolated molecules, atoms numbered as in the SMILES, hydrogens last, machine-learned potential, ±0.4 kJ/mol)**

CO[C@@H](c1ccccc1)N(c1nnns1)[C@@H](O)c1nccnn1

conformer: shape | energy above the lowest (kJ/mol)
1: C1-O2-C3-C4 170°; O2-C3-C4-C5 -163°; O2-C3-N10-C11 129°; C3-N10-C11-N12 10°; C3-N10-C16-O17 113°; hydrogen bond O17-H···N23 1.99 Å | 0.00
2: C1-O2-C3-C4 171°; O2-C3-C4-C5 177°; O2-C3-N10-C11 110°; C3-N10-C11-N12 17°; C3-N10-C16-O17 102°; hydrogen bond O17-H···N19 2.01 Å | 4.88
3: C1-O2-C3-C4 166°; O2-C3-C4-C5 170°; O2-C3-N10-C11 127°; C3-N10-C11-N12 -10°; C3-N10-C16-O17 -90° | 5.33
4: C1-O2-C3-C4 168°; O2-C3-C4-C5 169°; O2-C3-N10-C11 -56°; C3-N10-C11-N12 162°; C3-N10-C16-O17 -96°; hydrogen bond O17-H···N12 2.20 Å | 7.35
5: C1-O2-C3-C4 -81°; O2-C3-C4-C5 -3°; O2-C3-N10-C11 66°; C3-N10-C11-N12 177°; C3-N10-C16-O17 99°; hydrogen bond O17-H···N23 1.97 Å | 12.13

CO[C@@H](c1ccccc1)N(c1nnns1)[C@H](O)c1nccnn1

1: C1-O2-C3-C4 161°; O2-C3-C4-C5 -1°; O2-C3-N10-C11 119°; C3-N10-C11-N12 17°; C3-N10-C16-O17 79°; hydrogen bond O17-H···N23 2.07 Å | 0.00
2: C1-O2-C3-C4 162°; O2-C3-C4-C5 166°; O2-C3-N10-C11 111°; C3-N10-C11-N12 175°; C3-N10-C16-O17 -121°; hydrogen bond O17-H···N12 2.08 Å | 6.17
3: C1-O2-C3-C4 169°; O2-C3-C4-C5 -16°; O2-C3-N10-C11 -59°; C3-N10-C11-N12 -164°; C3-N10-C16-O17 102°; hydrogen bond O17-H···N12 2.14 Å | 7.10
4: C1-O2-C3-C4 163°; O2-C3-C4-C5 170°; O2-C3-N10-C11 116°; C3-N10-C11-N12 -170°; C3-N10-C16-O17 70°; hydrogen bond O17-H···N19 2.16 Å | 12.25
5: C1-O2-C3-C4 68°; O2-C3-C4-C5 -106°; O2-C3-N10-C11 169°; C3-N10-C11-N12 177°; C3-N10-C16-O17 -107° | 17.89

CO[C@@H](c1cccnc1)c1cc[nH]c1C(=O)Oc1cnc[nH]1

1: C1-O2-C3-C4 160°; O2-C3-C4-C5 69°; O2-C3-C10-C11 -13°; N13-C14-C15-O16 6°; C14-C15-O17-C18 175°; hydrogen bond N22-H···N8 2.21 Å | 0.00
2: C1-O2-C3-C4 171°; O2-C3-C4-C5 178°; O2-C3-C10-C11 115°; N13-C14-C15-O16 -5°; C14-C15-O17-C18 -179°; hydrogen bond N22-H···N8 2.12 Å | 0.28
3: C1-O2-C3-C4 68°; O2-C3-C4-C5 55°; O2-C3-C10-C11 -21°; N13-C14-C15-O16 177°; C14-C15-O17-C18 179°; hydrogen bond N22-H···O16 2.05 Å | 3.56
4: C1-O2-C3-C4 166°; O2-C3-C4-C5 172°; O2-C3-C10-C11 -38°; N13-C14-C15-O16 4°; C14-C15-O17-C18 178°; hydrogen bond N22-H···O16 2.07 Å | 6.64
5: C1-O2-C3-C4 -47°; O2-C3-C4-C5 95°; O2-C3-C10-C11 -2°; N13-C14-C15-O16 -2°; C14-C15-O17-C18 176° | 10.22

CO[C@@H](c1ccn[nH]1)[C@@H](C)c1cnc(C[C@@H]2CN(C)CN2)nn1

1: C1-O2-C3-C4 86°; O2-C3-C4-C5 -163°; O2-C3-C9-C10 -60°; C3-C9-C11-C12 -80°; N13-C14-C15-C16 83°; hydrogen bond N21-H···N13 2.29 Å | 0.00
2: C1-O2-C3-C4 74°; O2-C3-C4-C5 -148°; O2-C3-C9-C10 62°; C3-C9-C11-C12 115°; N13-C14-C15-C16 79° | 5.72
3: C1-O2-C3-C4 71°; O2-C3-C4-C5 34°; O2-C3-C9-C10 61°; C3-C9-C11-C12 145°; N13-C14-C15-C16 -83° | 8.72
4: C1-O2-C3-C4 73°; O2-C3-C4-C5 -146°; O2-C3-C9-C10 62°; C3-C9-C11-C12 108°; N13-C14-C15-C16 89° | 11.09
5: C1-O2-C3-C4 71°; O2-C3-C4-C5 38°; O2-C3-C9-C10 63°; C3-C9-C11-C12 134°; N13-C14-C15-C16 96° | 11.14

CO[C@@H](c1ccn[nH]1)[C@@H](C)c1cnc(C[C@H]2CN(C)CN2)nn1

1: C1-O2-C3-C4 71°; O2-C3-C4-C5 39°; O2-C3-C9-C10 66°; C3-C9-C11-C12 118°; N13-C14-C15-C16 -104° | 0.00
2: C1-O2-C3-C4 74°; O2-C3-C4-C5 -147°; O2-C3-C9-C10 65°; C3-C9-C11-C12 118°; N13-C14-C15-C16 -100° | 3.45
3: C1-O2-C3-C4 74°; O2-C3-C4-C5 -149°; O2-C3-C9-C10 65°; C3-C9-C11-C12 108°; N13-C14-C15-C16 -88° | 4.38
4: C1-O2-C3-C4 71°; O2-C3-C4-C5 -147°; O2-C3-C9-C10 170°; C3-C9-C11-C12 76°; N13-C14-C15-C16 72° | 5.87
5: C1-O2-C3-C4 71°; O2-C3-C4-C5 36°; O2-C3-C9-C10 63°; C3-C9-C11-C12 134°; N13-C14-C15-C16 80° | 9.00

CO[C@@H](c1ccn[nH]1)[C@H](C)c1cnc(C[C@@H]2CN(C)CN2)nn1

1: C1-O2-C3-C4 75°; O2-C3-C4-C5 -145°; O2-C3-C9-C10 179°; C3-C9-C11-C12 -113°; N13-C14-C15-C16 76°; hydrogen bond N21-H···N13 2.24 Å | 0.00
2: C1-O2-C3-C4 77°; O2-C3-C4-C5 -154°; O2-C3-C9-C10 -59°; C3-C9-C11-C12 113°; N13-C14-C15-C16 101° | 2.12
3: C1-O2-C3-C4 73°; O2-C3-C4-C5 -140°; O2-C3-C9-C10 -178°; C3-C9-C11-C12 -113°; N13-C14-C15-C16 -72° | 4.77
4: C1-O2-C3-C4 70°; O2-C3-C4-C5 36°; O2-C3-C9-C10 -55°; C3-C9-C11-C12 134°; N13-C14-C15-C16 71°; hydrogen bond N21-H···N13 2.24 Å | 7.25
5: C1-O2-C3-C4 72°; O2-C3-C4-C5 -149°; O2-C3-C9-C10 60°; C3-C9-C11-C12 68°; N13-C14-C15-C16 105° | 7.97